## Calculated conformers (gas phase, atoms numbered as in the SMILES, hydrogens last, ±0.1 kcal/mol)

### O=C/C=C/C=C\C=C/c1ccco1

conformer	shape	energy above the lowest (kcal/mol)
1	O1-C2-C3-C4 -180°; C3-C4-C5-C6 180°; C5-C6-C7-C8 -180°; C7-C8-C9-C10 180°	0.00
2	O1-C2-C3-C4 179°; C3-C4-C5-C6 177°; C5-C6-C7-C8 171°; C7-C8-C9-C10 -24°	1.11
3	O1-C2-C3-C4 0°; C3-C4-C5-C6 180°; C5-C6-C7-C8 -180°; C7-C8-C9-C10 180°	1.66
4	O1-C2-C3-C4 1°; C3-C4-C5-C6 -178°; C5-C6-C7-C8 -171°; C7-C8-C9-C10 24°	2.78
5	O1-C2-C3-C4 0°; C3-C4-C5-C6 180°; C5-C6-C7-C8 180°; C7-C8-C9-C10 0°	3.26

### O=C/C=C/C=C\C=C\c1ccco1

conformer	shape	energy above the lowest (kcal/mol)
1	O1-C2-C3-C4 180°; C3-C4-C5-C6 180°; C5-C6-C7-C8 -180°; C7-C8-C9-C10 180°	0.00
2	O1-C2-C3-C4 -180°; C3-C4-C5-C6 180°; C5-C6-C7-C8 180°; C7-C8-C9-C10 0°	1.40
3	O1-C2-C3-C4 0°; C3-C4-C5-C6 180°; C5-C6-C7-C8 -180°; C7-C8-C9-C10 0°	2.91
4	O1-C2-C3-C4 -180°; C3-C4-C5-C6 -35°; C5-C6-C7-C8 176°; C7-C8-C9-C10 -179°	3.37
5	O1-C2-C3-C4 179°; C3-C4-C5-C6 173°; C5-C6-C7-C8 -39°; C7-C8-C9-C10 178°	3.45

### C=C(C)CSSCCO

conformer	shape	energy above the lowest (kcal/mol)
1	C1-C2-C4-S5 111°; C2-C4-S5-S6 -67°; C4-S5-S6-C7 92°; S5-S6-C7-C8 67°; S6-C7-C8-O9 60°	0.00
2	C1-C2-C4-S5 -112°; C2-C4-S5-S6 66°; C4-S5-S6-C7 -88°; S5-S6-C7-C8 -66°; S6-C7-C8-O9 78°	0.91
3	C1-C2-C4-S5 -109°; C2-C4-S5-S6 66°; C4-S5-S6-C7 86°; S5-S6-C7-C8 68°; S6-C7-C8-O9 60°	0.95
4	C1-C2-C4-S5 -102°; C2-C4-S5-S6 -170°; C4-S5-S6-C7 93°; S5-S6-C7-C8 -65°; S6-C7-C8-O9 -57°	1.79
5	C1-C2-C4-S5 101°; C2-C4-S5-S6 165°; C4-S5-S6-C7 -86°; S5-S6-C7-C8 -68°; S6-C7-C8-O9 -60°	1.93

### C#CCOC(=O)CB(O)O

conformer	shape	energy above the lowest (kcal/mol)
1	C2-C3-O4-C5 -178°; C3-O4-C5-O6 0°; O4-C5-C7-B8 -144°; C5-C7-B8-O9 159°; C7-B8-O9-H16 178°; hydrogen bond O10-H···O6 1.94 Å	0.00
2	C2-C3-O4-C5 175°; C3-O4-C5-O6 0°; O4-C5-C7-B8 57°; C5-C7-B8-O9 145°; C7-B8-O9-H16 177°	1.64
3	C2-C3-O4-C5 90°; C3-O4-C5-O6 4°; O4-C5-C7-B8 66°; C5-C7-B8-O9 149°; C7-B8-O9-H16 178°	1.78

### O=Cc1cc(Cc2ccccc2)n[nH]1

conformer	shape	energy above the lowest (kcal/mol)
1	O1-C2-C3-C4 180°; C4-C5-C6-C7 -60°; C5-C6-C7-C8 -60°	0.00
2	O1-C2-C3-C4 0°; C4-C5-C6-C7 -71°; C5-C6-C7-C8 -62°	2.93
3	O1-C2-C3-C4 1°; C4-C5-C6-C7 66°; C5-C6-C7-C8 -115°	2.93
4	O1-C2-C3-C4 -1°; C4-C5-C6-C7 -62°; C5-C6-C7-C8 108°	2.96

### CC(=O)[C@](C)(F)Oc1ccnc(C(F)(F)C(F)(F)F)c1N

conformer	shape	energy above the lowest (kcal/mol)
1	C1-C2-C4-C5 101°; C2-C4-O7-C8 -151°; C4-O7-C8-C9 -82°; N11-C12-C13-F14 -31°; C12-C13-C16-F17 179°	0.00
2	C1-C2-C4-C5 158°; C2-C4-O7-C8 -169°; C4-O7-C8-C9 -72°; N11-C12-C13-F14 -150°; C12-C13-C16-F17 179°	0.53
3	C1-C2-C4-C5 -79°; C2-C4-O7-C8 53°; C4-O7-C8-C9 21°; N11-C12-C13-F14 150°; C12-C13-C16-F17 60°	0.73